Calculated isomers (isolated molecules, 298.15 K, machine-learned potential, ±0.2 kcal/mol)

C4H8N2O

isomer,relative enthalpy (kcal/mol)
O/N=C/[C@@H]1CCN1,0.0
O/N=C\[C@@H]1CCN1,0.6

C11H18

isomer,relative enthalpy (kcal/mol)
C=C[C@H]1CC[C@@H](C2CC2)CC1,1.4
C=C[C@H]1CC[C@H](C2CC2)CC1,0.0

C8H9N7O4S

isomer,relative enthalpy (kcal/mol)
CN/C(=N/O)Nc1ncoc1S(=O)(=O)c1cnnnc1,0.0
CN/C(=N\O)Nc1ncoc1S(=O)(=O)c1cnnnc1,2.6